Effects of one substituent (computed, isolated molecules, 298.15 K, from a machine-learned potential, ±0.02 eV)

**Deprotonation enthalpy**

substituent	molecule	product	deprotonation enthalpy (eV)
4-nitrophenyl	O=C(O)N(S)c1ccc([N+](=O)[O-])cc1	O=C([O-])N(S)c1ccc([N+](=O)[O-])cc1	13.773
hydroxy	O=C(O)N(O)S	O=C([O-])N(O)S	14.075
acetyl	CC(=O)N(S)C(=O)O	CC(=O)N(S)C(=O)[O-]	14.096
propargyl	C#CCN(S)C(=O)O	C#CCN(S)C(=O)[O-]	14.524
H	O=C(O)NS	O=C([O-])NS	14.628
tert-butyl	CC(C)(C)N(S)C(=O)O	CC(C)(C)N(S)C(=O)[O-]	14.647

substituent	molecule	product	deprotonation enthalpy (eV)
4-methylphenyl	COC(CC(C)=O)(OC)c1ccc(C)cc1	COC([CH-]C(C)=O)(OC)c1ccc(C)cc1	15.550
4-methoxyphenyl	COc1ccc(C(CC(C)=O)(OC)OC)cc1	COc1ccc(C([CH-]C(C)=O)(OC)OC)cc1	15.558
H	COC(CC(C)=O)OC	COC([CH-]C(C)=O)OC	15.577
ethyl	CCC(CC(C)=O)(OC)OC	CCC([CH-]C(C)=O)(OC)OC	15.577
ethynyl	C#CC(CC(C)=O)(OC)OC	C#CC([CH-]C(C)=O)(OC)OC	15.648
vinyl	C=CC(CC(C)=O)(OC)OC	C=CC([CH-]C(C)=O)(OC)OC	15.672

**Proton affinity**

substituent	molecule	product	proton affinity (eV)
trifluoromethoxy	Nc1cccnc1OC(F)(F)F	Nc1ccc[nH+]c1OC(F)(F)F	9.380
formyl	Nc1cccnc1C=O	Nc1ccc[nH+]c1C=O	9.541
hydroxy	Nc1cccnc1O	Nc1ccc[nH+]c1O	9.579
chloro	Nc1cccnc1Cl	Nc1ccc[nH+]c1Cl	9.589
methylsulfonyloxy	CS(=O)(=O)Oc1ncccc1N	CS(=O)(=O)Oc1[nH+]cccc1N	9.590
methylthio	CSc1ncccc1N	CSc1[nH+]cccc1N	9.869
vinyl	C=Cc1ncccc1N	C=Cc1[nH+]cccc1N	10.020
hydroxymethyl	Nc1cccnc1CO	Nc1ccc[nH+]c1CO	10.036
dimethylamino	CN(C)c1ncccc1N	CN(C)c1[nH+]cccc1N	10.055
phenyl	Nc1cccnc1-c1ccccc1	Nc1ccc[nH+]c1-c1ccccc1	10.146
tert-butyl	CC(C)(C)c1ncccc1N	CC(C)(C)c1[nH+]cccc1N	10.194
aminomethyl	NCc1ncccc1N	NCc1[nH+]cccc1N	10.222